Deprotonation enthalpies (calculated, gas phase, 298.15 K, from a machine-learned potential, ±2 kJ/mol)

CC(C)c1ccc2nc(S(C)(=O)=O)[nH]c2c1

ion formed                              atom  deprotonation enthalpy (kJ/mol)
CC(C)c1ccc2nc(S(C)(=O)=O)[n-]c2c1       N     1374
[CH2-]S(=O)(=O)c1nc2ccc(C(C)C)cc2[nH]1  C     1485

CC(C)c1ccc2nc[nH]c2c1

ion formed             atom  deprotonation enthalpy (kJ/mol)
CC(C)c1ccc2nc[n-]c2c1  N     1426

CC(C)c1nc2ccc(C#N)cc2[nH]1

ion formed                  atom  deprotonation enthalpy (kJ/mol)
CC(C)c1nc2ccc(C#N)cc2[n-]1  N     1374